## Tautomeric equilibria (calculated, gas phase, 298.15 K, ±0.013 to 0.03 eV)

tautomer A	tautomer B	ΔH (A to B) (eV)	ΔG (A to B) (eV)	B at equilibrium (%)
O=[N+]([O-])CCF	[O-][N+](O)=CCF	0.558	0.544	<1
CN(CS(C)(=O)=O)C(=O)CC(F)(F)F	CN(CS(C)(=O)=O)C(O)=CC(F)(F)F	0.840	0.842	<1